**Geometry and vibrations (computed, gas phase, Å, at the energy minimum)**

O=C1NC[C@@H]1c1ccccc1, C9H9NO

Vibrational wavenumbers, cm⁻¹: 28, 88, 122, 152, 252, 328, 384, 409, 460, 521, 572, 626, 700, 714, 735, 768, 820, 865, 931, 942, 982, 993, 1005, 1011, 1019, 1054, 1068, 1104, 1171, 1174, 1189, 1197, 1205, 1229, 1301, 1320, 1340, 1362, 1405, 1482, 1533, 1536, 1629, 1655, 1848, 3066, 3073, 3123, 3169, 3184, 3193, 3201, 3209, 3631
Zero-point energy: 101.6 kcal/mol
Entropy at 298.15 K (vibrations below 60 cm^-1 counted as 60): 396.5 J/(mol K)
Rotational constants (GHz): 2.512, 0.771, 0.617

20
O=C1NC[C@@H]1c1ccccc1
O 2.491 -1.659 -0.947
C 1.355 -1.868 -0.613
N 0.411 -2.760 -1.034
C -0.655 -2.275 -0.159
C 0.379 -1.274 0.425
C 0.082 0.194 0.326
C -1.179 0.682 0.669
C -1.451 2.043 0.610
C -0.462 2.933 0.206
C 0.796 2.453 -0.139
C 1.070 1.091 -0.079
H 0.429 -3.444 -1.772
H -1.031 -3.022 0.538
H -1.477 -1.798 -0.690
H 0.684 -1.544 1.437
H -1.953 -0.006 0.988
H -2.432 2.408 0.880
H -0.671 3.992 0.159
H 1.568 3.139 -0.457
H 2.046 0.715 -0.351

O=C1NC[C@@H]1c1ccco1, C7H7NO2

Vibrational wavenumbers, cm⁻¹: 44, 88, 117, 151, 293, 340, 417, 524, 595, 610, 674, 746, 756, 782, 836, 884, 897, 915, 939, 987, 1018, 1035, 1067, 1101, 1158, 1169, 1191, 1194, 1229, 1261, 1305, 1350, 1404, 1424, 1532, 1549, 1644, 1856, 3071, 3091, 3131, 3262, 3272, 3294, 3631
Zero-point energy: 82.7 kcal/mol
Entropy at 298.15 K (vibrations below 60 cm^-1 counted as 60): 383.1 J/(mol K)
Rotational constants (GHz): 3.088, 0.963, 0.796

17
O=C1NC[C@@H]1c1ccco1
O -2.788 -0.440 -0.348
C -1.960 0.425 -0.260
N -1.775 1.612 -0.909
C -0.514 1.951 -0.249
C -0.686 0.649 0.585
C 0.339 -0.400 0.417
C 0.339 -1.600 -0.213
C 1.651 -2.148 -0.031
C 2.341 -1.237 0.695
O 1.558 -0.159 0.982
H -2.270 2.021 -1.683
H 0.350 1.938 -0.909
H -0.548 2.875 0.324
H -0.904 0.841 1.635
H -0.502 -2.038 -0.722
H 2.025 -3.090 -0.387
H 3.344 -1.200 1.074